A distorted molecule, calculated positions (Å), relaxed positions (Å), forces (kcal/mol/Å, ±0.2) and work on the way back, half of force times distance (kcal/mol). Atoms in the order of the SMILES, hydrogens last

C=CC/C=C/c1cccc(SC)c1

Positions:
C1 -1.371 -3.646 2.822
C2 -0.306 -3.087 2.252
C3 -0.087 -3.005 0.768
C4 -0.052 -1.582 0.297
C5 1.015 -1.012 -0.276
C6 1.132 0.376 -0.737
C7 2.367 0.828 -1.198
C8 2.523 2.143 -1.626
C9 1.453 3.019 -1.605
C10 0.201 2.578 -1.152
S11 -1.093 3.769 -1.170
C12 -2.503 2.831 -0.577
C13 0.048 1.265 -0.724
H14 -2.152 -4.100 2.226
H15 -1.490 -3.669 3.896
H16 0.459 -2.634 2.872
H17 0.855 -3.491 0.503
H18 -0.890 -3.546 0.263
H19 -0.953 -1.005 0.474
H20 1.832 -1.571 -0.407
H21 3.209 0.149 -1.215
H22 3.486 2.487 -1.978
H23 1.572 4.042 -1.937
H24 -2.346 2.476 0.439
H25 -3.341 3.524 -0.585
H26 -2.727 1.996 -1.239
H27 -0.914 0.918 -0.380

Relaxed positions:
C1 -1.371 -3.646 2.822
C2 -0.306 -3.087 2.252
C3 -0.087 -3.005 0.768
C4 -0.052 -1.582 0.297
C5 1.015 -1.012 -0.276
C6 1.132 0.376 -0.737
C7 2.367 0.828 -1.198
C8 2.523 2.143 -1.626
C9 1.453 3.019 -1.605
C10 0.201 2.578 -1.152
S11 -1.093 3.769 -1.170
C12 -2.503 2.831 -0.577
C13 0.048 1.265 -0.724
H14 -2.152 -4.100 2.226
H15 -1.490 -3.669 3.896
H16 0.459 -2.634 2.872
H17 0.855 -3.491 0.503
H18 -0.890 -3.546 0.263
H19 -0.953 -1.005 0.474
H20 1.904 -1.620 -0.418
H21 3.209 0.149 -1.215
H22 3.486 2.487 -1.978
H23 1.572 4.042 -1.937
H24 -2.346 2.476 0.439
H25 -3.341 3.524 -0.585
H26 -2.727 1.996 -1.239
H27 -0.914 0.918 -0.380

Forces:
C1 -0.4 -0.2 0.3
C2 -0.3 -0.2 -0.8
C3 0.3 -0.1 0.3
C4 -1.6 2.1 -0.2
C5 -68.8 46.3 11.2
C6 -2.4 1.5 0.4
C7 0.5 -1.1 0.2
C8 0.5 0.7 -0.2
C9 -0.2 0.0 0.1
C10 -0.2 0.1 0.0
S11 0.0 0.2 -0.2
C12 -0.3 -0.5 0.0
C13 0.8 0.2 -0.1
H14 0.2 0.1 0.1
H15 0.1 0.0 -0.4
H16 0.4 0.2 0.3
H17 -0.1 -0.2 0.0
H18 0.1 0.0 0.0
H19 -0.5 -0.2 0.3
H20 72.2 -49.2 -11.5
H21 -0.2 0.2 0.0
H22 -0.3 -0.2 0.1
H23 0.0 0.0 -0.1
H24 0.1 0.1 0.0
H25 0.1 0.1 0.0
H26 0.0 0.2 0.1
H27 -0.2 -0.2 0.1

Work:
C1 0.0
C2 0.0
C3 0.0
C4 0.0
C5 0.0
C6 0.0
C7 0.0
C8 0.0
C9 0.0
C10 0.0
S11 0.0
C12 0.0
C13 0.0
H14 0.0
H15 0.0
H16 0.0
H17 0.0
H18 0.0
H19 0.0
H20 3.9
H21 0.0
H22 0.0
H23 0.0
H24 0.0
H25 0.0
H26 0.0
H27 0.0

Sum of the work: 3.9 kcal/mol. Energy above the relaxed shape: 3.5 kcal/mol